Bond dissociation enthalpies, calculated (gas phase, 298.15 K, ±2 kJ/mol)

**Nc1ncc(Cc2ccccc2)cn1**

bond	radicals formed	bond dissociation enthalpy (kJ/mol)
C-H	Nc1ncc(Cc2cc[c]cc2)cn1 + [H] (hydrogen atom)	473
C-H	Nc1ncc(Cc2[c]cccc2)cn1 + [H] (hydrogen atom)	471
C-H	Nc1ncc(Cc2c[c]ccc2)cn1 + [H] (hydrogen atom)	471
C-N	[NH2] (amino radical) + [c]1ncc(Cc2ccccc2)cn1	464
C-H	Nc1n[c]c(Cc2ccccc2)cn1 + [H] (hydrogen atom)	445
N-H	[NH]c1ncc(Cc2ccccc2)cn1 + [H] (hydrogen atom)	430
C-C	Nc1nc[c]cn1 + [CH2]c1ccccc1 (benzyl radical)	390
C-C	[CH2]c1cnc(N)nc1 + [c]1ccccc1 (phenyl radical)	379
C-H	Nc1ncc([CH]c2ccccc2)cn1 + [H] (hydrogen atom)	346

**CC(=O)NC=CC[SiH3]**

bond	radicals formed	bond dissociation enthalpy (kJ/mol)
C-N	CC([NH])=O + [CH]=CC[SiH3]	461
C-H	CC(=O)N[C]=CC[SiH3] + [H] (hydrogen atom)	456
C-H	CC(=O)NC=[C]C[SiH3] + [H] (hydrogen atom)	454
C-C	[CH]=CNC(C)=O + [CH2][SiH3]	419
C-H	[CH2]C(=O)NC=CC[SiH3] + [H] (hydrogen atom)	410
Si-H	CC(=O)NC=CC[SiH2] + [H] (hydrogen atom)	388
N-H	CC(=O)[N]C=CC[SiH3] + [H] (hydrogen atom)	381
C-C	[CH3] (methyl radical) + O=[C]NC=CC[SiH3]	373
C-H	CC(=O)NC=C[CH][SiH3] + [H] (hydrogen atom)	346
C-N	C[C]=O (acetyl radical) + [NH]C=CC[SiH3]	332
C-Si	[CH2]C=CNC(C)=O + [SiH3]	292

**CC(N=[N+]=[N-])c1ccco1**

bond	radicals formed	bond dissociation enthalpy (kJ/mol)
C-H	CC(N=[N+]=[N-])c1c[c]co1 + [H] (hydrogen atom)	503
C-H	CC(N=[N+]=[N-])c1cc[c]o1 + [H] (hydrogen atom)	502
C-H	CC(N=[N+]=[N-])c1[c]cco1 + [H] (hydrogen atom)	502
C-H	[CH2]C(N=[N+]=[N-])c1ccco1 + [H] (hydrogen atom)	431
C-C	C[CH]N=[N+]=[N-] + [c]1ccco1	425
C-H	C[C](N=[N+]=[N-])c1ccco1 + [H] (hydrogen atom)	335
C-C	[CH3] (methyl radical) + [N-]=[N+]=N[CH]c1ccco1	298
C-N	C[CH]c1ccco1 + [N]=[N+]=[N-]	238